Tautomeric equilibria (calculated, isolated molecules, 298.15 K, ±2 kJ/mol)

tautomer A,tautomer B,ΔH (A to B) (kJ/mol),ΔG (A to B) (kJ/mol)
COc1ccccc1S,COC1=CC=CCC1=S,113,113
CS(=O)(=O)c1ccccc1C(N)=O,CS(=O)(=O)c1ccccc1C(=N)O,53,56